Enthalpies of isomers, calculated (isolated molecules, 298.15 K)

C12H13NO3 (±0.7 kcal/mol):

isomer: ΔH relative to the lowest isomer listed (kcal/mol)
- CC(=O)COC(=O)/C=C/c1ccc(N)cc1: 0.0
- Nc1ccc(C(O)(O)Cc2ccco2)cc1: 4.2
- Nc1ccc(/C=C/C(=O)OC[C@@H]2CO2)cc1: 28.8
- COc1ccc(/C=C/[C@@H]2C[C@H]2[N+](=O)[O-])cc1: 98.0
- CO/C=C/[C@@H]1C[C@H]1c1ccc([N+](=O)[O-])cc1: 100.5

C8H11NO4 (±0.6 kcal/mol):

- CC(=O)OC/C=C/C(=O)CC(N)=O: 0.0
- CC(=O)CC(=O)/C=C\[C@@H](O)C(N)=O: 7.1

C2H5ClN2 (±0.15 kcal/mol):

- N/N=C/CCl: 0.0
- N/N=C\CCl: 0.7

C14H21NS2 (±0.7 kcal/mol):

- C[C@@H]1CSC[C@H]2SC[C@@H]3C[C@@H](C#N)CCC[C@]312: 0.0
- c1scc2c1CCN2C[C@@H]1CCCCCCS1: 15.8

C12H13N3O2 (±0.7 kcal/mol):

- Cc1c(COc2ccccc2)ncn1C(N)=O: 0.0
- CC(=O)Nc1ncc(CCc2ccccn2)o1: 2.3
- c1cc2nc(OC[C@@H]3CCOC3)ccc2nn1: 41.0

C15H19N7O (±0.3 kcal/mol):

- O=C(Nc1c[nH]cn1)[C@@H]1CNC[C@@H]2Cc3nncnc3CC[C@H]21: 0.0
- O=C(Nc1c[nH]cn1)[C@@H]1CNC[C@H]2Cc3nncnc3CC[C@@H]21: 0.7
- O=C(Nc1c[nH]cn1)[C@@H]1CNC[C@H]2Cc3nncnc3CC[C@H]21: 2.8
- O=C(Nc1c[nH]cn1)[C@@H]1CNC[C@@H]2Cc3nncnc3CC[C@@H]21: 3.8